## Reaction energies, calculated (isolated molecules, 298.15 K, ±3 kJ/mol)

reaction,reaction enthalpy (kJ/mol),Gibbs energy of reaction (kJ/mol)
CS(=O)(=O)C(NC(=O)c1ccc([N+](=O)[O-])cc1)[N+](=O)[O-] + O → CS(=O)(=O)C(NC(=O)c1ccccc1)[N+](=O)[O-] + O[N+](=O)[O-],117,111
CS(=O)(=O)C(Cl)(NC(=O)c1ccccc1)[N+](=O)[O-] + Cl → CS(=O)(=O)C(NC(=O)c1ccccc1)[N+](=O)[O-] + ClCl,78,73
CS(=O)(=O)C(NC(=O)c1ccccc1Cl)[N+](=O)[O-] + Cl → CS(=O)(=O)C(NC(=O)c1ccccc1)[N+](=O)[O-] + ClCl,108,105
CS(=O)(=O)C(NC=O)[N+](=O)[O-] + Cc1ccccc1 → CS(=O)(=O)C(NC(=O)c1ccccc1)[N+](=O)[O-] + C,-43,-28
CS(=O)(=O)C(N)[N+](=O)[O-] + O=C(O)c1ccccc1 → CS(=O)(=O)C(NC(=O)c1ccccc1)[N+](=O)[O-] + O,-7,2
CS(=O)(=O)C(NC(=O)c1ccccc1[N+](=O)[O-])[N+](=O)[O-] + O → CS(=O)(=O)C(NC(=O)c1ccccc1)[N+](=O)[O-] + O[N+](=O)[O-],101,95
CS(=O)(=O)C(NC(=O)c1cccc(Cl)c1)[N+](=O)[O-] + Cl → CS(=O)(=O)C(NC(=O)c1ccccc1)[N+](=O)[O-] + ClCl,119,116
O=C(NC([N+](=O)[O-])S(=O)(=O)CCl)c1ccccc1 + Cl → CS(=O)(=O)C(NC(=O)c1ccccc1)[N+](=O)[O-] + ClCl,89,86
CC(C)(C)c1cnoc1[N+](=O)[O-] + O → CC(C)(C)c1cnoc1 + O[N+](=O)[O-],83,74
CC(C)(C)c1cnoc1Cl + Cl → CC(C)(C)c1cnoc1 + ClCl,108,104
CC(C)(C)c1conc1[N+](=O)[O-] + O → CC(C)(C)c1cnoc1 + O[N+](=O)[O-],85,78
CC(C)C + Cc1cnoc1 → CC(C)(C)c1cnoc1 + C,-19,-10
CC + CC(C)c1cnoc1 → CC(C)(C)c1cnoc1 + C,-22,-16
CC(C)(C)c1conc1Cl + Cl → CC(C)(C)c1cnoc1 + ClCl,111,108
CC(C)(CCl)c1cnoc1 + Cl → CC(C)(C)c1cnoc1 + ClCl,117,115
N#CC(O)C(=O)O + OCCO → N#CC(O)C(=O)OCCO + O,-21,-14
N#CC(O)(Cl)C(=O)OCCO + Cl → N#CC(O)C(=O)OCCO + ClCl,107,103
N#CC(O)C(=O)OCC=O + [H][H] → N#CC(O)C(=O)OCCO,-87,-51
NC(=O)C(O)C(=O)OCCO → N#CC(O)C(=O)OCCO + O,115,63
CCO + COC(=O)C(O)C#N → N#CC(O)C(=O)OCCO + C,-23,-12
N#CC(=O)C(=O)OCCO + [H][H] → N#CC(O)C(=O)OCCO,-114,-75
N#CC(O)C(=O)OC(Cl)CO + Cl → N#CC(O)C(=O)OCCO + ClCl,122,120
CC#N + O=C(CO)OCCO → N#CC(O)C(=O)OCCO + C,14,22
COC1(Cl)CCC(=O)N1 + Cl → COC1CCC(=O)N1 + ClCl,138,134
O=C1CCC(OCCl)N1 + Cl → COC1CCC(=O)N1 + ClCl,130,127